Computed positions (Å) and forces (eV/Å, ±0.009), distorted molecules. Atoms in the order of the SMILES, hydrogens last

**C=CC(=O)OC**

Energy above the relaxed shape: 1.168 eV

{"atoms": ["C", "C", "C", "O", "O", "C", "H", "H", "H", "H", "H", "H"],
 "positions": [[1.937, -0.784, 1.391], [1.341, -0.091, 0.441], [-0.075, -0.141, 0.096], [-0.829, -0.913, 0.709], [-0.406, 0.776, -0.891], [-1.819, 0.762, -1.095], [1.273, -1.6, 1.909], [2.94, -0.75, 1.54], [1.951, 0.675, -0.129], [-2.442, 0.956, -0.361], [-2.042, -0.279, -1.596], [-1.896, 1.53, -2.007]],
 "forces": [[-4.331, -2.858, 0.638], [1.685, 2.472, -1.74], [-0.888, -1.078, 1.325], [0.647, 1.973, -1.992], [-0.232, -1.472, 2.638], [2.51, -1.469, -8.725], [1.549, 1.717, -0.735], [2.611, 0.223, 0.645], [-0.822, -0.99, 0.617], [-2.361, 1.014, 3.901], [-0.029, 1.952, 1.212], [-0.339, -1.485, 2.215]]}

**C=C[C@@H]1CCC=C1OC(C)=O**

Energy above the relaxed shape: 3.543 eV

{"atoms": ["C", "C", "C", "C", "C", "C", "C", "O", "C", "C", "O", "H", "H", "H", "H", "H", "H", "H", "H", "H", "H", "H", "H"],
 "positions": [[-0.34, 1.758, -1.896], [-0.11, 0.554, -1.613], [0.745, 0.042, -0.504], [1.612, -1.201, -1.032], [1.805, -2.14, 0.02], [0.703, -1.799, 0.955], [0.069, -0.687, 0.569], [-1.217, -0.288, 0.997], [-1.232, 0.995, 1.52], [-2.505, 1.415, 1.69], [-0.34, 1.703, 1.638], [0.245, 2.525, -1.516], [-0.733, 2.1, -2.787], [-0.586, -0.323, -2.266], [1.395, 0.808, -0.089], [1.227, -1.713, -1.931], [2.712, -0.698, -1.391], [2.719, -1.833, 0.695], [2.041, -3.025, -0.269], [0.415, -2.445, 1.663], [-2.906, 0.688, 2.421], [-2.54, 2.283, 2.161], [-3.297, 1.374, 0.79]],
 "forces": [[0.407, 3.682, -1.299], [-0.604, -6.794, -0.065], [0.985, -1.46, -1.644], [3.441, 4.492, -3.888], [1.731, 5.697, 6.059], [-0.746, 0.751, -2.449], [-1.412, -0.679, 0.853], [1.907, -0.007, 0.775], [-0.135, -3.598, -3.498], [-8.023, -3.036, -1.003], [5.579, 2.451, 0.944], [0.801, 1.297, 1.64], [-1.633, 0.098, -1.668], [0.83, 1.954, 1.477], [-0.004, 0.173, -0.111], [-0.332, 0.663, 0.319], [-2.85, -1.474, 0.604], [-0.889, -0.49, -1.364], [0.574, -6.028, -1.521], [-1.225, -1.942, 2.672], [-0.481, 0.198, -0.26], [-0.19, 4.051, 1.634], [2.272, 0.002, 1.79]]}